Geometry and vibrations of C#Cc1ccc(CCO)o1, C8H8O2, computed (gas phase, Å, at the energy minimum)

Vibrational wavenumbers, cm⁻¹: 36, 83, 124, 142, 188, 274, 328, 363, 428, 484, 525, 558, 598, 651, 668, 690, 707, 807, 861, 878, 935, 975, 1000, 1029, 1063, 1092, 1192, 1220, 1226, 1245, 1278, 1364, 1382, 1401, 1428, 1469, 1519, 1572, 1638, 2174, 3030, 3054, 3112, 3119, 3260, 3275, 3463, 3812
Zero-point energy: 3.826 eV
Entropy at 298.15 K (vibrations below 60 cm^-1 counted as 60): 403.9 J/(mol K)
Rotational constants (GHz): 2.954, 0.748, 0.684

18
C#Cc1ccc(CCO)o1 C8H8O2
H 0.74 1.21 2.28
H 0.07 -1.73 1.82
C -0.00 -0.80 2.39
H 1.87 -0.01 1.68
H 0.48 -2.14 -4.74
H -1.12 1.74 -2.36
H -1.71 -0.20 1.69
C 0.22 -0.82 -2.91
H -0.77 2.42 0.28
C 0.05 0.01 -1.78
O 0.62 -0.39 -0.61
C -0.59 1.20 -1.60
C 0.36 -1.52 -3.88
C 0.34 0.56 0.33
C 0.82 0.29 1.71
O -1.36 -0.41 2.56
H 0.38 -0.98 3.39
C -0.41 1.55 -0.23